**Deprotonation enthalpies, calculated (isolated molecules, 298.15 K, from a machine-learned potential, ±0.5 kcal/mol)**

Oc1ccoc1:

ion formed: atom, deprotonation enthalpy (kcal/mol)
[O-]c1ccoc1: O, 353.9

CS(=O)C1CC(=O)N1:

CS(=O)C1CC(=O)[N-]1: N, 341.1
CS(=O)C1[CH-]C(=O)N1: C, 357.7
[CH2-]S(=O)C1CC(=O)N1: C, 361.5
CS(=O)[C-]1CC(=O)N1: C, 367.1

NC(Br)C(=O)NCCl:

NC(Br)C(=O)[N-]CCl: N, 337.3

C#CCOC(=O)C=Cc1ccc(C#N)cc1:

[C-]#CCOC(=O)C=Cc1ccc(C#N)cc1: C, 367.0

CC(=O)C(O)C1CC1Br:

CC(=O)[C-](O)C1CC1Br: C, 355.2
[CH2-]C(=O)C(O)C1CC1Br: C, 356.0
CC(=O)C([O-])C1CC1Br: O, 356.6

COCC(=O)CCl:

COCC(=O)[CH-]Cl: C, 353.0
CO[CH-]C(=O)CCl: C, 355.0

NC(C(=O)NCC1CC1)[N+](=O)[O-]:

N[C-](C(=O)NCC1CC1)[N+](=O)[O-]: C, 332.9
NC(C(=O)[N-]CC1CC1)[N+](=O)[O-]: N, 344.9

NNC1(S)CSC1F:

NNC1([S-])CSC1F: S, 332.8